# Computed vibrations (isolated molecules, harmonic)

## S[C@@H]1CC[C@@H](Cl)CC1, C6H11ClS

Harmonic vibrations (cm^-1): 82, 182, 207, 230, 241, 284, 299, 396, 438, 463, 480, 722, 778, 800, 866, 910, 911, 931, 975, 1021, 1041, 1074, 1121, 1137, 1175, 1235, 1236, 1269, 1301, 1311, 1318, 1334, 1373, 1377, 1390, 1390, 1485, 1491, 1496, 1507, 2692, 3019, 3022, 3039, 3041, 3043, 3072, 3097, 3100, 3101, 3106
Zero-point energy: 422.3 kJ/mol
Entropy at 298.15 K (vibrations below 60 cm^-1 counted as 60): 380.2 J/(mol K)
Rotational constants (GHz): 4.285, 0.638, 0.577

## C#CC[C@H](C#N)c1ccc(C#N)cc1, C12H8N2

Harmonic vibrations (cm^-1): 36, 51, 85, 102, 121, 144, 179, 203, 294, 320, 342, 376, 407, 456, 502, 535, 539, 558, 578, 653, 654, 672, 712, 743, 815, 849, 855, 952, 966, 977, 991, 997, 1042, 1054, 1133, 1201, 1205, 1216, 1227, 1285, 1312, 1332, 1353, 1377, 1448, 1481, 1549, 1615, 1661, 2182, 2282, 2295, 3057, 3074, 3106, 3186, 3194, 3212, 3213, 3460
Zero-point energy: 427.1 kJ/mol
Entropy at 298.15 K (vibrations below 60 cm^-1 counted as 60): 470.9 J/(mol K)
Rotational constants (GHz): 1.146, 0.435, 0.342

## CC(C)[C@H]1[C@H]2C[C@@H](O)S[C@H]2N([Si](C)(C)C)[C@H]1N(C)C, C14H30N2OSSi

Harmonic vibrations (cm^-1): 27, 30, 60, 62, 82, 107, 117, 128, 138, 154, 162, 171, 173, 185, 190, 203, 214, 231, 238, 241, 268, 274, 277, 290, 308, 314, 324, 374, 379, 402, 423, 439, 464, 475, 503, 521, 543, 612, 650, 672, 680, 691, 699, 735, 749, 770, 779, 827, 857, 860, 864, 878, 892, 917, 930, 941, 971, 993, 999, 1011, 1039, 1069, 1076, 1080, 1103, 1115, 1120, 1144, 1171, 1180, 1184, 1189, 1210, 1223, 1239, 1251, 1263, 1286, 1288, 1291, 1297, 1304, 1309, 1319, 1336, 1350, 1362, 1376, 1394, 1398, 1405, 1414, 1423, 1437, 1441, 1456, 1457, 1459, 1468, 1469, 1474, 1476, 1492, 1497, 1499, 1502, 1504, 1509, 1515, 1523, 1529, 2927, 2936, 2968, 2980, 3019, 3027, 3027, 3028, 3030, 3032, 3045, 3055, 3063, 3072, 3086, 3090, 3096, 3100, 3102, 3103, 3107, 3109, 3114, 3115, 3120, 3121, 3128, 3142, 3154, 3799
Zero-point energy: 1130.9 kJ/mol
Entropy at 298.15 K (vibrations below 60 cm^-1 counted as 60): 667.2 J/(mol K)
Rotational constants (GHz): 0.344, 0.302, 0.225

## CC(C)[C@H]1[C@@H]2C[C@H](O)S[C@H]2N([Si](C)(C)C)[C@H]1N(C)C, C14H30N2OSSi

Harmonic vibrations (cm^-1): 30, 43, 44, 75, 84, 97, 108, 133, 147, 154, 161, 167, 177, 179, 187, 203, 223, 235, 238, 250, 265, 270, 278, 295, 298, 306, 311, 332, 347, 368, 405, 410, 434, 457, 497, 517, 550, 595, 633, 673, 690, 693, 698, 710, 748, 766, 773, 808, 849, 861, 864, 881, 897, 910, 931, 934, 963, 978, 992, 1030, 1070, 1074, 1085, 1106, 1113, 1129, 1146, 1148, 1178, 1179, 1184, 1200, 1222, 1234, 1247, 1264, 1280, 1282, 1284, 1290, 1293, 1304, 1322, 1335, 1338, 1342, 1358, 1372, 1392, 1395, 1404, 1420, 1427, 1432, 1442, 1455, 1460, 1463, 1466, 1469, 1470, 1479, 1489, 1492, 1496, 1499, 1508, 1511, 1516, 1520, 1536, 2952, 2966, 2971, 2974, 3006, 3021, 3025, 3027, 3027, 3030, 3050, 3056, 3057, 3058, 3060, 3067, 3097, 3100, 3103, 3104, 3106, 3108, 3112, 3112, 3117, 3118, 3118, 3122, 3132, 3829
Zero-point energy: 1129.9 kJ/mol
Entropy at 298.15 K (vibrations below 60 cm^-1 counted as 60): 670.2 J/(mol K)
Rotational constants (GHz): 0.333, 0.326, 0.197

## C[S@](=O)C/C(O)=C/C(C)(C)C, C8H16O2S

Harmonic vibrations (cm^-1): 42, 57, 84, 136, 159, 200, 231, 239, 258, 278, 293, 305, 320, 344, 356, 390, 405, 446, 480, 577, 655, 682, 709, 727, 790, 799, 881, 909, 948, 954, 955, 965, 975, 1000, 1057, 1060, 1062, 1159, 1189, 1246, 1256, 1277, 1296, 1341, 1388, 1396, 1402, 1429, 1438, 1447, 1450, 1468, 1484, 1494, 1497, 1508, 1512, 1529, 1740, 3022, 3025, 3030, 3045, 3052, 3093, 3098, 3100, 3106, 3128, 3130, 3133, 3150, 3163, 3163, 3502
Zero-point energy: 607.8 kJ/mol
Entropy at 298.15 K (vibrations below 60 cm^-1 counted as 60): 473.9 J/(mol K)
Rotational constants (GHz): 1.974, 0.489, 0.471

## O=C(O)c1cnc(Cc2ccccc2)nc1, C12H10N2O2

Harmonic vibrations (cm^-1): 18, 26, 33, 66, 101, 168, 204, 271, 280, 371, 389, 401, 410, 462, 486, 506, 585, 604, 628, 641, 654, 709, 735, 764, 778, 800, 854, 858, 881, 937, 945, 988, 991, 1005, 1011, 1019, 1050, 1054, 1095, 1129, 1150, 1174, 1199, 1223, 1224, 1226, 1288, 1302, 1335, 1346, 1365, 1391, 1421, 1474, 1487, 1489, 1532, 1597, 1634, 1640, 1653, 1806, 3078, 3140, 3176, 3179, 3189, 3193, 3197, 3198, 3208, 3777
Zero-point energy: 527.5 kJ/mol
Entropy at 298.15 K (vibrations below 60 cm^-1 counted as 60): 480.3 J/(mol K)
Rotational constants (GHz): 1.278, 0.246, 0.243